Reaction enthalpies from bond strengths, calculated (isolated molecules, 298.15 K, bond dissociation enthalpies in kcal/mol, ±0.5 kcal/mol)

C=CCC=CC(=O)CN(C)C + [H][H] (hydrogen) -> CN(C)CC=O + C=CCC=C
Broken: C-C in C=CCC=CC(=O)CN(C)C 95.4, H-H in [H][H] (hydrogen) 104.1
Formed: C-H in CN(C)CC=O 87.7, C-H in C=CCC=C 111.2
ΔH = 199.5 - 198.9 = 0.6 kcal/mol